Conformers, calculated (isolated molecules, atoms numbered as in the SMILES, hydrogens last, ±0.1 kcal/mol)

**CC(C)(CC#N)[C@@]1(N)CN1**

conformer	shape	ΔE (kcal/mol)
1	C1-C2-C4-C5 -173°; C1-C2-C7-N8 68°; C2-C7-N8-H19 -43°	0.00
2	C1-C2-C4-C5 -57°; C1-C2-C7-N8 -49°; C2-C7-N8-H19 71°	0.49
3	C1-C2-C4-C5 -61°; C1-C2-C7-N8 174°; C2-C7-N8-H19 167°	0.80
4	C1-C2-C4-C5 -171°; C1-C2-C7-N8 -54°; C2-C7-N8-H19 88°	0.91
5	C1-C2-C4-C5 61°; C1-C2-C7-N8 -176°; C2-C7-N8-H19 86°	0.93

**CC(C)(CC#N)[C@@]12CCC[C@@H]1SCN2**

conformer	shape	ΔE (kcal/mol)
1	C1-C2-C4-C5 -61°; C1-C2-C7-C8 -63°	0.00
2	C1-C2-C4-C5 59°; C1-C2-C7-C8 -172°	1.28
3	C1-C2-C4-C5 161°; C1-C2-C7-C8 177°	1.49
4	C1-C2-C4-C5 164°; C1-C2-C7-C8 -51°	1.92
5	C1-C2-C4-C5 61°; C1-C2-C7-C8 68°	2.16

**CC(C)(CC#N)[C@@]12CCC[C@H]1SCN2**

conformer	shape	ΔE (kcal/mol)
1	C1-C2-C4-C5 176°; C1-C2-C7-C8 -148°	0.00
2	C1-C2-C4-C5 -53°; C1-C2-C7-C8 -35°	0.53
3	C1-C2-C4-C5 -156°; C1-C2-C7-C8 -31°	1.16
4	C1-C2-C4-C5 -50°; C1-C2-C7-C8 -33°	1.37
5	C1-C2-C4-C5 -57°; C1-C2-C7-C8 -164°	2.57

**CC(C)(CC#N)[C@@H]1CO[C@@H]2NCC[C@@H]2C1**

conformer	shape	ΔE (kcal/mol)
1	C1-C2-C4-C5 60°; C1-C2-C7-C8 -43°; C2 on C7 equatorial; N11 on C10 axial; C13 on C14 equatorial	0.00
2	C1-C2-C4-C5 -179°; C1-C2-C7-C8 70°	0.38
3	C1-C2-C4-C5 177°; C1-C2-C7-C8 53°	0.58
4	C1-C2-C4-C5 58°; C1-C2-C7-C8 173°	1.00
5	C1-C2-C4-C5 -58°; C1-C2-C7-C8 -170°	1.10

**CC(C)(CC#N)[C@@H]1CO[C@H]2NCC[C@H]2C1**

conformer	shape	ΔE (kcal/mol)
1	C1-C2-C4-C5 -67°; C1-C2-C7-C8 -68°; C2 on C7 equatorial; N11 on C10 equatorial; C13 on C14 axial	0.00
2	C1-C2-C4-C5 57°; C1-C2-C7-C8 -61°; C2 on C7 equatorial; N11 on C10 equatorial; C13 on C14 axial	0.90
3	C1-C2-C4-C5 177°; C1-C2-C7-C8 -164°; C2 on C7 equatorial; N11 on C10 equatorial; C13 on C14 axial	1.48
4	C1-C2-C4-C5 -44°; C1-C2-C7-C8 64°; C2 on C7 equatorial; N11 on C10 equatorial; C13 on C14 axial	2.16
5	C1-C2-C4-C5 179°; C1-C2-C7-C8 69°	3.51

**CC(C)(CC#N)NN(/C=N/O)c1nnon1**

conformer	shape	ΔE (kcal/mol)
1	C1-C2-C4-C5 62°; C1-C2-N7-N8 -172°; C2-N7-N8-C9 101°; N7-N8-C9-N10 -7°; C9-N10-O11-H27 180°	0.00
2	C1-C2-C4-C5 -51°; C1-C2-N7-N8 52°; C2-N7-N8-C9 -98°; N7-N8-C9-N10 3°; C9-N10-O11-H27 179°	0.41
3	C1-C2-C4-C5 63°; C1-C2-N7-N8 174°; C2-N7-N8-C9 -100°; N7-N8-C9-N10 6°; C9-N10-O11-H27 179°	0.63
4	C1-C2-C4-C5 59°; C1-C2-N7-N8 -60°; C2-N7-N8-C9 103°; N7-N8-C9-N10 -7°; C9-N10-O11-H27 179°	0.84
5	C1-C2-C4-C5 -51°; C1-C2-N7-N8 -160°; C2-N7-N8-C9 100°; N7-N8-C9-N10 -7°; C9-N10-O11-H27 -179°	1.68